Distorted molecules: calculated positions (Å) and forces (eV/Å, ±0.009); atoms in the order of the SMILES, hydrogens last

**Cc1ccc(-c2nccc([C@@H]3CO3)n2)cc1**

Energy above the relaxed shape: 0.377 eV

28
positions, forces
C 3.237 3.977 -0.182 -0.196 0.071 -0.108
C 2.187 2.903 -0.205 1.685 -1.144 1.104
C 2.422 1.657 0.373 0.437 -0.174 0.236
C 1.442 0.675 0.385 -0.043 -0.051 0.014
C 0.194 0.919 -0.191 -0.264 -0.330 0.023
C -0.856 -0.122 -0.183 0.026 -0.026 0.032
N -2.005 0.157 -0.811 -0.001 0.003 0.000
C -2.942 -0.790 -0.786 0.009 0.015 0.000
C -2.762 -2.010 -0.157 0.004 -0.019 0.001
C -1.531 -2.202 0.460 -0.008 0.041 -0.008
C -1.191 -3.467 1.154 0.008 -0.012 0.004
C -1.304 -4.751 0.451 0.006 0.014 0.009
O -2.274 -4.354 1.417 -0.014 -0.006 0.001
N -0.583 -1.266 0.458 -0.011 -0.067 0.010
C -0.048 2.163 -0.779 -1.078 -2.190 0.447
C 0.958 3.042 -0.737 -1.099 5.974 -2.805
H 4.237 3.550 -0.163 -0.027 -0.038 -0.006
H 3.154 4.625 -1.054 -0.008 -0.016 0.017
H 3.127 4.602 0.705 -0.012 -0.003 -0.003
H 3.387 1.451 0.819 -0.009 -0.054 0.022
H 1.631 -0.287 0.836 0.003 0.012 -0.006
H -3.872 -0.554 -1.288 -0.005 -0.002 -0.003
H -3.529 -2.769 -0.126 0.011 0.014 0.001
H -0.463 -3.369 1.949 0.005 -0.001 -0.002
H -0.668 -5.574 0.748 0.003 -0.001 0.000
H -1.653 -4.750 -0.574 -0.003 -0.002 -0.008
H -1.011 2.349 -1.229 0.121 0.160 -0.020
H 0.739 4.097 -1.244 0.460 -2.166 1.050

**CC(=O)O[C@H]1CC[C@@H](OC(C)=O)C1=O**

Energy above the relaxed shape: 0.531 eV

26
positions, forces
C -0.445 -3.927 1.597 -0.510 1.938 1.806
C 0.026 -2.469 1.911 -0.476 -2.556 -2.112
O -0.059 -1.904 2.935 -0.235 1.018 2.199
O 0.560 -1.922 0.795 -0.111 0.341 -0.190
C 0.832 -0.539 0.914 1.707 -0.078 1.053
C 1.821 -0.063 -0.169 -1.547 -0.815 0.106
C 1.622 1.426 -0.199 -0.394 1.121 -0.041
C 0.160 1.721 0.257 1.252 -0.943 1.506
O -0.680 2.385 -0.609 -1.249 -0.035 -2.072
C -1.010 1.715 -1.771 2.173 -3.032 0.089
C -1.968 2.458 -2.629 1.749 -0.239 0.083
O -0.491 0.604 -2.050 -1.562 3.273 0.891
C -0.349 0.337 0.723 -1.681 0.273 -0.822
O -1.515 0.010 0.784 0.781 0.219 0.128
H -0.777 -4.389 2.554 0.346 0.268 -0.847
H 0.369 -4.427 1.152 0.737 -0.793 -0.530
H -1.278 -3.836 0.912 -0.070 -0.149 -0.171
H 1.238 -0.332 1.961 -0.364 -0.161 -1.216
H 2.803 -0.372 0.066 1.081 -0.242 0.134
H 1.495 -0.508 -1.110 0.137 0.003 0.077
H 1.761 1.851 -1.185 0.187 0.016 -0.176
H 2.315 1.923 0.480 -0.062 0.039 -0.018
H 0.185 2.357 1.143 -0.030 0.028 -0.022
H -2.814 2.648 -2.076 -1.947 0.567 1.254
H -1.515 3.397 -2.892 0.103 0.417 -0.285
H -2.225 1.878 -3.475 -0.012 -0.477 -0.826

**C[Si](C)(C)C[C@@](O)(C#N)[C@H]1CO1**

Energy above the relaxed shape: 1.889 eV

27
positions, forces
C 1.610 -2.362 1.191 2.856 4.035 -0.285
Si 0.243 -1.385 0.366 -1.672 -2.840 0.176
C -1.354 -1.669 1.370 1.861 1.522 0.390
C -0.087 -2.095 -1.320 1.812 -4.047 0.502
C 0.693 0.354 0.229 2.270 2.556 -0.932
C -0.381 1.410 -0.057 -1.239 -2.229 2.223
O -1.246 0.870 -1.001 -0.815 1.619 -1.501
C -1.222 1.509 1.232 -2.133 2.649 5.850
N -1.756 1.801 2.315 2.975 -1.891 -6.347
C 0.149 2.744 -0.431 0.725 -0.204 4.217
C 0.447 3.010 -1.737 2.551 -0.023 -6.015
O -0.706 3.541 -1.188 -1.975 0.659 -0.029
H 1.482 -3.379 1.233 -0.485 -2.350 0.160
H 2.626 -2.158 0.601 -1.984 -0.464 1.144
H 1.798 -1.926 2.221 -0.207 -0.703 -1.006
H -2.220 -1.263 0.901 -0.591 0.564 -0.043
H -1.535 -2.668 1.590 -0.170 -2.214 -0.221
H -1.166 -1.295 2.384 -0.438 0.636 -0.201
H 0.812 -2.079 -1.965 -0.267 0.079 0.287
H -0.353 -3.311 -1.259 0.410 3.281 -0.060
H -0.820 -1.561 -1.813 -1.789 0.820 -1.030
H 1.225 0.644 1.150 -0.108 0.022 -0.176
H 1.483 0.491 -0.604 -1.033 -0.423 1.085
H -1.737 1.673 -1.333 0.341 -1.268 0.183
H 0.692 3.250 0.375 -0.265 -0.126 -0.214
H 0.375 2.227 -2.535 -0.540 0.449 0.942
H 1.172 3.743 -2.120 -0.089 -0.106 0.898

**COc1ccc([C@@H](O)/C=C/C(=O)N(C)C)cc1**

Energy above the relaxed shape: 0.811 eV

34
positions, forces
C 2.525 2.999 -4.289 -1.837 2.211 -0.034
O 1.338 2.283 -4.585 -0.357 -0.027 -1.180
C 0.796 1.438 -3.682 1.988 0.843 1.410
C -0.315 0.725 -3.997 -0.748 0.349 -1.267
C -0.902 -0.101 -3.069 -1.404 -0.802 -0.497
C -0.363 -0.266 -1.814 -0.509 -0.500 0.074
C -1.017 -1.255 -0.865 0.947 1.002 1.955
O -0.208 -2.422 -0.632 -0.905 0.953 1.103
C -1.280 -0.562 0.494 0.866 -0.932 -1.482
C -0.709 -0.957 1.616 0.759 -1.065 1.694
C -0.982 -0.216 2.937 0.859 -2.319 -3.133
O -1.438 0.882 2.831 -0.947 2.371 0.876
N -0.647 -0.851 4.061 0.375 0.530 2.248
C -0.783 -0.100 5.313 -2.751 1.793 -2.036
C -0.300 -2.243 4.251 -3.097 -0.201 -1.444
C 0.777 0.471 -1.500 0.034 -1.667 1.983
C 1.370 1.294 -2.407 0.142 0.418 -0.514
H 3.311 2.347 -4.064 1.272 -0.850 0.367
H 2.747 3.624 -5.195 -0.195 -0.788 0.870
H 2.298 3.705 -3.436 0.566 -0.693 -0.732
H -0.727 0.895 -4.980 -0.199 -0.204 -0.049
H -1.839 -0.631 -3.353 0.838 0.354 0.280
H -1.995 -1.529 -1.201 -0.559 -0.335 -0.726
H 0.121 -2.683 -1.465 0.569 -0.482 -1.363
H -1.879 0.318 0.443 -0.509 0.440 0.146
H -0.025 -1.834 1.623 -0.691 0.773 -0.216
H -0.897 0.995 5.048 0.356 -1.294 0.317
H 0.003 -0.252 5.950 2.147 -0.453 1.385
H -1.712 -0.360 5.839 0.153 -0.175 -0.141
H -0.500 -2.781 3.310 0.143 0.086 0.578
H -0.984 -2.653 5.020 0.468 0.063 -0.313
H 0.683 -2.380 4.520 2.265 -0.194 0.746
H 1.220 0.245 -0.501 -0.232 0.618 -0.882
H 2.261 1.819 -2.125 0.194 0.178 -0.023